**Bonds broken and formed, computed (isolated molecules, 298.15 K, bond dissociation enthalpies in kJ/mol, machine-learned potential, ±2 kJ/mol)**

CC(C)CC(=O)NCF + [H][H] -> CC(C)CC(N)=O + CF
Broken: N-C in CC(C)CC(=O)NCF 419, H-H in [H][H] 435
Formed: N-H in CC(C)CC(N)=O 469, C-H in CF 423
ΔH = 854 - 892 = -38 kJ/mol

CCN=CCC(=O)O + O -> O=C(O)CC=NCO + C
Broken: C-C in CCN=CCC(=O)O 335, O-H in O 496
Formed: C-O in O=C(O)CC=NCO 359, C-H in C 438
ΔH = 831 - 797 = 34 kJ/mol

FC(F)(F)CC=Cc1cccc(Cl)c1 + CCl -> Cc1cc(Cl)cc(C=CCC(F)(F)F)c1 + Cl
Broken: C-H in FC(F)(F)CC=Cc1cccc(Cl)c1 473, C-Cl in CCl 350
Formed: C-C in Cc1cc(Cl)cc(C=CCC(F)(F)F)c1 434, H-Cl in Cl 431
ΔH = 823 - 865 = -42 kJ/mol